Calculated enthalpies of isomers (gas phase, 298.15 K)

C9H17NO2 (±0.01 eV)

isomer: enthalpy above the lowest of these (eV)
CN(C)[C@H]1CCC(=O)[C@H](CO)C1: 0.000
CN(C)[C@H]1CCC(=O)[C@@H](CO)C1: 0.043

C3H7O3PS (±0.008 eV)

O=P(O)(O)/C=C/CS: 0.000
O=P(O)(O)/C=C\CS: 0.036

C20H28N2OS (±0.015 eV)

c1cc2sncc2cc1OCN1CCC[C@H]2CCCCC[C@H]2CC1: 0.000
c1cc2sncc2cc1OCN1CCC[C@H]2CCCCC[C@@H]2CC1: 0.025

C7H10FN3O (±0.02 eV)

NCCCOc1ncncc1F: 0.000
CC(C)(/C=N/O)c1c[nH]c(F)n1: 0.950
F[C@H]1CC[C@@H](Nc2cnno2)C1: 1.117